**Enthalpies of isomers of C7H11F3N2O, calculated (isolated molecules, 298.15 K, ±0.02 eV)**

isomer,relative enthalpy (eV)
NC(=O)N1CCC(C(F)(F)F)CC1,0.000
NC(=O)[C@H]1CCC[C@@H](C(F)(F)F)N1,0.210
NC(=O)C1CCN(C(F)(F)F)CC1,0.287
O=C(NCC1CC1)NCC(F)(F)F,1.208
CC(C)C[C@](N)(C#N)OC(F)(F)F,1.340